Calculated positions (Å), relaxed positions (Å), forces (eV/Å, ±0.009) and work on the way back, half of force times distance (eV), distorted molecules. Atoms in the order of the SMILES, hydrogens last

CO[C@](O)(CS)P(C)C

atom x y z x0 y0 z0 Fx Fy Fz work
C1 -2.260 -1.401 0.235 -2.259 -1.411 0.200 -0.747 1.578 -0.626 0.003
O2 -1.174 -0.974 -0.611 -1.187 -0.997 -0.640 -0.693 -1.201 -0.218 0.021
C3 -0.489 0.148 -0.190 -0.508 0.173 -0.218 -0.986 2.845 -1.586 0.067
O4 -1.397 1.252 0.058 -1.386 1.190 0.168 3.826 -4.863 9.002 0.667
C5 0.365 0.614 -1.399 0.320 0.581 -1.430 -0.639 -2.247 -0.426 0.058
S6 -0.697 1.241 -2.740 -0.706 1.223 -2.784 0.321 -0.102 -0.202 0.004
P7 0.435 -0.245 1.354 0.487 -0.218 1.335 0.911 -0.279 0.374 0.016
C8 1.882 -1.188 0.592 1.876 -1.168 0.597 -0.288 -0.321 0.500 -0.001
C9 1.294 1.329 1.706 1.307 1.396 1.627 -2.103 2.746 -4.445 0.254
H10 -1.916 -1.558 1.219 -1.937 -1.507 1.236 0.360 0.364 1.338 0.017
H11 -2.623 -2.366 -0.041 -2.574 -2.379 -0.178 -0.037 -0.504 -1.018 0.072
H12 -3.105 -0.649 0.198 -3.089 -0.707 0.150 1.035 -0.869 0.155 0.030
H13 -1.728 1.653 -0.610 -1.742 1.572 -0.649 -2.920 3.530 -7.552 0.025
H14 0.965 -0.260 -1.734 0.902 -0.262 -1.788 -0.368 0.749 -0.065 0.013
H15 1.004 1.426 -1.184 0.992 1.397 -1.173 0.647 0.774 0.538 -0.012
H16 -1.306 0.085 -3.011 -1.386 0.088 -2.982 -0.030 -0.056 0.032 0.002
H17 1.493 -2.109 0.073 1.478 -2.047 0.091 0.451 0.931 0.526 0.030
H18 2.464 -0.550 -0.122 2.474 -0.585 -0.104 -0.300 -0.688 0.810 0.018
H19 2.475 -1.509 1.507 2.522 -1.510 1.405 -0.378 0.371 -1.371 0.061
H20 1.871 1.767 0.755 1.876 1.758 0.771 -1.192 -0.977 1.878 0.016
H21 0.568 2.150 2.006 0.552 2.132 1.897 0.592 -1.128 -0.467 0.031
H22 1.972 1.297 2.441 1.989 1.282 2.469 2.538 -0.651 2.825 0.066

Sum of the work: 1.457 eV. Energy above the relaxed shape: 1.410 eV

C=CO[C@H](/C=C/[C@@H]1CO1)c1cccs1

atom x y z x0 y0 z0 Fx Fy Fz work
C1 -0.519 -2.932 -2.181 -0.433 -2.980 -2.203 8.705 -5.893 -7.032 0.593
C2 -1.487 -2.516 -1.562 -1.493 -2.520 -1.537 -4.285 0.986 1.707 0.032
O3 -1.422 -1.624 -0.642 -1.521 -1.618 -0.520 -4.267 1.835 2.361 0.361
C4 -0.277 -1.171 -0.197 -0.265 -1.127 -0.053 1.193 2.897 4.977 0.429
C5 -0.549 -0.536 1.352 -0.539 -0.557 1.310 -1.332 -5.623 -4.880 0.155
C6 -0.257 0.608 1.733 -0.142 0.642 1.733 3.788 6.774 1.695 0.333
C7 -0.394 1.177 3.125 -0.424 1.146 3.085 -3.601 -4.288 -1.739 0.155
C8 -0.550 2.584 3.302 -0.539 2.584 3.337 -0.232 0.198 1.550 0.026
O9 0.614 1.820 3.683 0.642 1.878 3.710 2.775 1.608 0.927 0.098
C10 0.329 -0.156 -1.034 0.345 -0.153 -1.013 -3.401 -0.777 0.251 -0.026
C11 1.540 -0.005 -1.351 1.673 0.039 -1.274 9.789 1.749 -1.924 0.615
C12 1.858 1.125 -2.355 1.906 1.101 -2.190 -7.462 -2.393 3.496 0.138
C13 0.656 1.805 -2.677 0.744 1.687 -2.604 2.395 -9.226 7.634 0.928
S14 -0.628 0.880 -1.886 -0.629 0.961 -1.884 -2.379 2.988 -1.951 0.120
H15 -0.630 -3.793 -3.029 -0.602 -3.714 -2.976 -0.003 2.264 2.246 0.149
H16 0.599 -2.697 -2.039 0.576 -2.644 -2.031 -2.170 -0.006 -0.083 0.024
H17 -2.458 -2.836 -1.719 -2.496 -2.850 -1.761 -1.742 -0.520 -0.374 0.045
H18 0.372 -1.950 0.037 0.421 -1.975 0.054 1.598 -1.438 0.009 0.057
H19 -1.094 -1.187 1.961 -1.091 -1.216 1.971 -0.801 -1.199 0.798 0.020
H20 0.419 1.247 1.120 0.418 1.303 1.081 -0.732 -0.263 0.029 -0.008
H21 -0.939 0.422 3.719 -0.944 0.468 3.754 0.136 0.673 0.329 0.021
H22 -1.070 2.993 4.165 -1.148 2.931 4.162 -0.061 -0.021 -0.419 0.004
H23 -0.410 3.143 2.429 -0.418 3.270 2.508 0.134 1.130 -0.877 0.037
H24 2.432 -0.577 -0.864 2.452 -0.559 -0.822 -1.806 0.892 -1.003 -0.031
H25 2.749 1.452 -2.568 2.884 1.406 -2.530 4.797 1.420 -1.357 0.265
H26 0.672 2.416 -3.368 0.621 2.494 -3.306 -1.037 6.234 -6.367 0.072

Sum of the work: 4.614 eV. Energy above the relaxed shape: 4.518 eV

CC[C@H]1CC[C@H]([N+](=O)[O-])C1=O

atom x y z x0 y0 z0 Fx Fy Fz work
C1 -1.974 2.608 0.265 -1.892 2.354 0.238 2.767 -14.121 -10.391 2.047
C2 -0.885 1.452 1.005 -0.889 1.483 0.980 0.091 2.489 -2.538 0.070
C3 -0.569 0.146 0.243 -0.523 0.228 0.207 -7.507 7.346 -7.143 0.257
C4 0.211 0.571 -1.167 0.238 0.417 -1.106 1.846 -4.348 2.497 0.436
C5 0.962 -0.919 -1.459 0.909 -0.942 -1.351 -12.317 1.052 8.086 0.751
C6 1.395 -1.167 0.013 1.394 -1.341 0.032 1.017 -0.698 -0.402 0.056
N7 1.587 -2.847 0.199 1.453 -2.811 0.258 -25.384 11.309 -7.895 1.671
O8 2.397 -3.352 0.532 2.488 -3.274 0.707 23.383 -11.517 8.717 1.378
O9 0.447 -3.514 -0.006 0.445 -3.448 -0.009 1.063 2.391 -0.446 0.079
C10 0.268 -0.497 0.980 0.364 -0.717 0.998 8.093 -9.070 3.016 1.413
O11 0.299 -0.912 2.107 0.315 -0.946 2.175 -0.765 1.045 1.253 0.019
H12 -2.893 1.783 -0.046 -2.811 1.803 0.042 2.018 2.896 1.324 0.170
H13 -1.394 2.602 -0.785 -1.495 2.695 -0.717 -1.481 1.723 2.572 0.242
H14 -2.058 3.148 0.982 -2.150 3.235 0.825 -1.532 7.708 7.431 -0.178
H15 0.073 1.955 1.304 0.024 2.051 1.180 -0.559 -0.093 -0.919 0.066
H16 -1.192 1.155 1.919 -1.288 1.186 1.950 -1.863 -0.783 2.981 0.123
H17 -1.604 -0.410 0.030 -1.433 -0.350 0.000 2.349 0.893 0.374 0.222
H18 1.027 1.251 -0.889 0.994 1.197 -0.980 -0.697 0.367 -0.424 0.021
H19 -0.416 0.770 -1.975 -0.404 0.708 -1.933 -0.871 0.954 -1.042 -0.057
H20 -0.059 -1.639 -1.554 0.167 -1.668 -1.683 3.497 1.386 -0.647 0.417
H21 1.781 -0.976 -1.853 1.714 -0.902 -2.081 8.071 -0.634 -6.309 0.425
H22 2.454 -0.812 0.215 2.385 -0.960 0.270 -1.218 -0.296 -0.096 0.061

Sum of the work: 9.691 eV. Energy above the relaxed shape: 9.575 eV

C=C/C=C(/[SiH3])C(=O)C=C

atom x y z x0 y0 z0 Fx Fy Fz work
C1 -0.236 -0.838 2.918 -0.241 -0.974 2.929 -3.941 -7.070 1.329 0.498
C2 -0.045 -0.872 1.609 -0.115 -0.904 1.598 -6.662 -10.443 3.751 0.380
C3 0.688 -0.025 1.114 0.554 0.209 0.940 5.421 11.485 -10.615 1.904
C4 0.548 0.234 -0.336 0.731 0.363 -0.388 4.138 1.690 4.356 0.374
Si5 1.741 1.745 -0.896 1.754 1.773 -1.058 -2.478 -1.341 -2.896 0.200
C6 0.248 -0.792 -1.295 0.250 -0.636 -1.392 -4.146 1.904 -0.970 0.191
O7 1.044 -1.144 -2.104 1.056 -1.218 -2.098 1.808 -1.557 -1.252 0.065
C8 -1.279 -0.940 -1.622 -1.199 -0.858 -1.596 1.415 -0.876 1.464 0.040
C9 -2.203 -0.260 -0.846 -2.159 -0.147 -0.999 -1.559 -0.816 -3.892 0.217
H10 0.081 -0.122 3.529 0.149 -0.193 3.566 1.451 2.829 2.276 -0.009
H11 -0.801 -1.821 3.450 -0.731 -1.810 3.405 1.366 3.087 -1.364 0.095
H12 -0.486 -1.724 0.920 -0.509 -1.700 0.979 0.825 1.718 1.790 0.064
H13 1.075 0.904 1.589 0.972 0.956 1.608 -0.119 -1.235 0.447 -0.022
H14 2.997 1.218 -1.450 3.043 1.295 -1.583 0.200 0.084 0.334 -0.014
H15 1.022 2.433 -2.174 1.017 2.449 -2.143 0.793 -0.705 1.513 0.016
H16 1.830 2.745 0.112 1.982 2.717 0.054 0.211 0.474 0.929 -0.018
H17 -1.313 -1.731 -2.450 -1.431 -1.628 -2.321 -1.041 1.349 1.244 0.211
H18 -1.908 0.586 -0.208 -1.921 0.630 -0.286 -0.209 -0.864 -0.048 -0.016
H19 -3.320 -0.329 -1.287 -3.202 -0.328 -1.214 2.527 0.286 1.601 0.208

Sum of the work: 4.384 eV. Energy above the relaxed shape: 4.306 eV